Computed enthalpies of homolysis (gas phase, 298.15 K, from a machine-learned potential, ±0.02 eV)

**1-isopropylnaphthalene (CC(C)c1cccc2ccccc12)**

bond	radicals formed	enthalpy of homolysis (eV)
C-C	methyl radical ([CH3]) + C[CH]c1cccc2ccccc12	3.247
C-C	isopropyl radical (C[CH]C) + [c]1cccc2ccccc12	4.323
C-H	[CH2]C(C)c1cccc2ccccc12 + hydrogen atom ([H])	4.399
C-H	C[C](C)c1cccc2ccccc12 + hydrogen atom ([H])	3.860
C-H	CC(C)c1[c]ccc2ccccc12 + hydrogen atom ([H])	4.832
C-H	CC(C)c1c[c]cc2ccccc12 + hydrogen atom ([H])	4.878
C-H	CC(C)c1cc[c]c2ccccc12 + hydrogen atom ([H])	4.909
C-H	CC(C)c1cccc2[c]cccc12 + hydrogen atom ([H])	4.894
C-H	CC(C)c1cccc2c[c]ccc12 + hydrogen atom ([H])	4.893
C-H	CC(C)c1cccc2cc[c]cc12 + hydrogen atom ([H])	4.881
C-H	CC(C)c1cccc2ccc[c]c12 + hydrogen atom ([H])	4.823

**1-ethylnaphthalene (CCc1cccc2ccccc12)**

bond	radicals formed	enthalpy of homolysis (eV)
C-C	methyl radical ([CH3]) + [CH2]c1cccc2ccccc12	3.302
C-C	ethyl radical ([CH2]C) + [c]1cccc2ccccc12	4.422
C-H	[CH2]Cc1cccc2ccccc12 + hydrogen atom ([H])	4.391
C-H	C[CH]c1cccc2ccccc12 + hydrogen atom ([H])	3.755
C-H	CCc1[c]ccc2ccccc12 + hydrogen atom ([H])	4.870
C-H	CCc1c[c]cc2ccccc12 + hydrogen atom ([H])	4.882
C-H	CCc1cc[c]c2ccccc12 + hydrogen atom ([H])	4.908
C-H	CCc1cccc2[c]cccc12 + hydrogen atom ([H])	4.895
C-H	CCc1cccc2c[c]ccc12 + hydrogen atom ([H])	4.892
C-H	CCc1cccc2cc[c]cc12 + hydrogen atom ([H])	4.882
C-H	CCc1cccc2ccc[c]c12 + hydrogen atom ([H])	4.845

**1-methoxymethylnaphthalene (COCc1cccc2ccccc12)**

bond	radicals formed	enthalpy of homolysis (eV)
C-O	methyl radical ([CH3]) + [O]Cc1cccc2ccccc12	3.647
C-O	methoxy radical (C[O]) + [CH2]c1cccc2ccccc12	3.122
C-C	[CH2]OC + [c]1cccc2ccccc12	4.307
C-H	[CH2]OCc1cccc2ccccc12 + hydrogen atom ([H])	4.184
C-H	CO[CH]c1cccc2ccccc12 + hydrogen atom ([H])	3.599
C-H	COCc1[c]ccc2ccccc12 + hydrogen atom ([H])	4.884
C-H	COCc1c[c]cc2ccccc12 + hydrogen atom ([H])	4.890
C-H	COCc1cc[c]c2ccccc12 + hydrogen atom ([H])	4.904
C-H	COCc1cccc2[c]cccc12 + hydrogen atom ([H])	4.898
C-H	COCc1cccc2c[c]ccc12 + hydrogen atom ([H])	4.888
C-H	COCc1cccc2cc[c]cc12 + hydrogen atom ([H])	4.883
C-H	COCc1cccc2ccc[c]c12 + hydrogen atom ([H])	4.871

**1-dimethylphosphinonaphthalene (CP(C)c1cccc2ccccc12)**

bond	radicals formed	enthalpy of homolysis (eV)
C-P	methyl radical ([CH3]) + C[P]c1cccc2ccccc12	3.034
C-P	C[P]C + [c]1cccc2ccccc12	3.682
C-H	[CH2]P(C)c1cccc2ccccc12 + hydrogen atom ([H])	4.206
C-H	CP(C)c1[c]ccc2ccccc12 + hydrogen atom ([H])	4.803
C-H	CP(C)c1c[c]cc2ccccc12 + hydrogen atom ([H])	4.871
C-H	CP(C)c1cc[c]c2ccccc12 + hydrogen atom ([H])	4.904
C-H	CP(C)c1cccc2[c]cccc12 + hydrogen atom ([H])	4.895
C-H	CP(C)c1cccc2c[c]ccc12 + hydrogen atom ([H])	4.892
C-H	CP(C)c1cccc2cc[c]cc12 + hydrogen atom ([H])	4.883
C-H	CP(C)c1cccc2ccc[c]c12 + hydrogen atom ([H])	4.834

**1-methylsulfinylnaphthalene (CS(=O)c1cccc2ccccc12)**

bond	radicals formed	enthalpy of homolysis (eV)
C-S	methyl radical ([CH3]) + O=[S]c1cccc2ccccc12	2.232
C-S	C[S]=O + [c]1cccc2ccccc12	2.860
C-H	[CH2]S(=O)c1cccc2ccccc12 + hydrogen atom ([H])	4.435
C-H	CS(=O)c1[c]ccc2ccccc12 + hydrogen atom ([H])	4.983
C-H	CS(=O)c1c[c]cc2ccccc12 + hydrogen atom ([H])	4.892
C-H	CS(=O)c1cc[c]c2ccccc12 + hydrogen atom ([H])	4.914
C-H	CS(=O)c1cccc2[c]cccc12 + hydrogen atom ([H])	4.904
C-H	CS(=O)c1cccc2c[c]ccc12 + hydrogen atom ([H])	4.900
C-H	CS(=O)c1cccc2cc[c]cc12 + hydrogen atom ([H])	4.895
C-H	CS(=O)c1cccc2ccc[c]c12 + hydrogen atom ([H])	4.850

**1-trimethylsilylnaphthalene (C[Si](C)(C)c1cccc2ccccc12)**

bond	radicals formed	enthalpy of homolysis (eV)
C-Si	methyl radical ([CH3]) + C[Si](C)c1cccc2ccccc12	3.951
C-Si	C[Si](C)C + [c]1cccc2ccccc12	4.445
C-H	[CH2][Si](C)(C)c1cccc2ccccc12 + hydrogen atom ([H])	4.371
C-H	C[Si](C)(C)c1[c]ccc2ccccc12 + hydrogen atom ([H])	4.783
C-H	C[Si](C)(C)c1c[c]cc2ccccc12 + hydrogen atom ([H])	4.870
C-H	C[Si](C)(C)c1cc[c]c2ccccc12 + hydrogen atom ([H])	4.891
C-H	C[Si](C)(C)c1cccc2[c]cccc12 + hydrogen atom ([H])	4.890
C-H	C[Si](C)(C)c1cccc2c[c]ccc12 + hydrogen atom ([H])	4.893
C-H	C[Si](C)(C)c1cccc2cc[c]cc12 + hydrogen atom ([H])	4.883
C-H	C[Si](C)(C)c1cccc2ccc[c]c12 + hydrogen atom ([H])	4.807